Electron affinities of radicals, computed (isolated molecules, 298.15 K, machine-learned potential, ±0.6 kcal/mol)

| radical | anion | electron affinity (kcal/mol) |
| --- | --- | --- |
| N[C](C(=O)NCCO)C1CC1 | N[C-](C(=O)NCCO)C1CC1 | 31.3 |
| NC(C(=O)[N]CCO)C1CC1 | NC(C(=O)[N-]CCO)C1CC1 | 76.6 |
| NC(C(=O)NCC[O])C1CC1 | NC(C(=O)NCC[O-])C1CC1 | 59.4 |
| NC(C(=O)[N]CCO)[N+](=O)[O-] | NC(C(=O)[N-]CCO)[N+](=O)[O-] | 85.0 |
| [NH]C(C(=O)NCCO)c1ccccc1 | [NH-]C(C(=O)NCCO)c1ccccc1 | 49.7 |
| N[C](C(=O)NCCO)c1ccccc1 | N[C-](C(=O)NCCO)c1ccccc1 | 37.4 |
| NC(C(=O)[N]CCO)c1ccccc1 | NC(C(=O)[N-]CCO)c1ccccc1 | 77.7 |
| N[C](C(=O)NCCO)c1ccco1 | N[C-](C(=O)NCCO)c1ccco1 | 39.1 |
| NC(C(=O)[N]CCO)c1ccco1 | NC(C(=O)[N-]CCO)c1ccco1 | 78.9 |
| NC(C(=O)NCC[O])c1ccco1 | NC(C(=O)NCC[O-])c1ccco1 | 61.6 |
| [NH]C(C(=O)NCCc1ccccc1)C1CC1 | [NH-]C(C(=O)NCCc1ccccc1)C1CC1 | 40.9 |
| N[C](C(=O)NCCc1ccccc1)C1CC1 | N[C-](C(=O)NCCc1ccccc1)C1CC1 | 22.4 |
| NC(C(=O)[N]CCc1ccccc1)C1CC1 | NC(C(=O)[N-]CCc1ccccc1)C1CC1 | 70.9 |
| NC(C(=O)[N]CCc1ccccc1)[N+](=O)[O-] | NC(C(=O)[N-]CCc1ccccc1)[N+](=O)[O-] | 81.6 |
| [NH]C(C(=O)NCCl)C(F)(F)F | [NH-]C(C(=O)NCCl)C(F)(F)F | 56.5 |
| N[C](C(=O)NCCl)C(F)(F)F | N[C-](C(=O)NCCl)C(F)(F)F | 48.4 |
| NC(C(=O)[N]CCl)C(F)(F)F | NC(C(=O)[N-]CCl)C(F)(F)F | 87.9 |
| NC(C(=O)[N]CCl)[N+](=O)[O-] | NC(C(=O)[N-]CCl)[N+](=O)[O-] | 89.3 |